**Bond strengths (calculated, gas phase, 298.15 K, some bonds left out, ±0.02 eV)**

CCCCCC(N)=O:

| bond | radicals formed | bond dissociation enthalpy (eV) |
| --- | --- | --- |
| N-H | CCCCCC([NH])=O + [H] (hydrogen atom) | 4.852 |
| C-H | [CH2]CCCCC(N)=O + [H] (hydrogen atom) | 4.397 |
| C-H | CCC[CH]CC(N)=O + [H] (hydrogen atom) | 4.313 |
| C-H | CC[CH]CCC(N)=O + [H] (hydrogen atom) | 4.304 |
| C-H | C[CH]CCCC(N)=O + [H] (hydrogen atom) | 4.275 |
| C-N | CCCCC[C]=O + [NH2] (amino radical) | 4.269 |
| C-H | CCCC[CH]C(N)=O + [H] (hydrogen atom) | 4.088 |
| C-C | [CH3] (methyl radical) + [CH2]CCCC(N)=O | 3.883 |
| C-C | [CH2]CC + [CH2]CC(N)=O | 3.872 |
| C-C | [CH2]C (ethyl radical) + [CH2]CCC(N)=O | 3.851 |
| C-C | [CH2]CCCC + N[C]=O | 3.793 |
| C-C | [CH2]CCC + [CH2]C(N)=O | 3.740 |

NCC1CCCCS1:

| bond | radicals formed | bond dissociation enthalpy (eV) |
| --- | --- | --- |
| N-H | [NH]CC1CCCCS1 + [H] (hydrogen atom) | 4.325 |
| C-H | NCC1C[CH]CCS1 + [H] (hydrogen atom) | 4.296 |
| C-H | NCC1CC[CH]CS1 + [H] (hydrogen atom) | 4.267 |
| C-H | NCC1[CH]CCCS1 + [H] (hydrogen atom) | 4.255 |
| C-H | NCC1CCC[CH]S1 + [H] (hydrogen atom) | 4.048 |
| C-H | NC[C]1CCCCS1 + [H] (hydrogen atom) | 4.032 |
| C-H | N[CH]C1CCCCS1 + [H] (hydrogen atom) | 3.926 |
| C-N | [NH2] (amino radical) + [CH2]C1CCCCS1 | 3.719 |
| C-C | [CH2]N + [CH]1CCCCS1 | 3.312 |

FCCC(F)C1CCC1:

| bond | radicals formed | bond dissociation enthalpy (eV) |
| --- | --- | --- |
| C-F | FCC[CH]C1CCC1 + [F] (fluorine atom) | 4.988 |
| C-F | [F] (fluorine atom) + [CH2]CC(F)C1CCC1 | 4.917 |
| C-H | FC[CH]C(F)C1CCC1 + [H] (hydrogen atom) | 4.420 |
| C-H | FCCC(F)C1[CH]CC1 + [H] (hydrogen atom) | 4.359 |
| C-H | FCCC(F)C1C[CH]C1 + [H] (hydrogen atom) | 4.346 |
| C-H | F[CH]CC(F)C1CCC1 + [H] (hydrogen atom) | 4.337 |
| C-H | FCCC(F)[C]1CCC1 + [H] (hydrogen atom) | 4.306 |
| C-H | FCC[C](F)C1CCC1 + [H] (hydrogen atom) | 4.242 |
| C-C | F[CH]CCF + [CH]1CCC1 | 4.068 |
| C-C | [CH2]F + [CH2]C(F)C1CCC1 | 4.057 |
| C-C | [CH2]CF + F[CH]C1CCC1 | 3.984 |

N#Cc1cnccc1S:

| bond | radicals formed | bond dissociation enthalpy (eV) |
| --- | --- | --- |
| C-C | [C]#N + Sc1[c]cncc1 | 5.806 |
| C-H | N#Cc1cnc[c]c1S + [H] (hydrogen atom) | 4.963 |
| C-H | N#Cc1cn[c]cc1S + [H] (hydrogen atom) | 4.698 |
| C-H | N#Cc1[c]nccc1S + [H] (hydrogen atom) | 4.697 |
| C-S | N#Cc1[c]ccnc1 + [SH] (sulfanyl radical) | 3.929 |
| S-H | N#Cc1cnccc1[S] + [H] (hydrogen atom) | 3.774 |

c1cc2c(o1)CCOC2:

| bond | radicals formed | bond dissociation enthalpy (eV) |
| --- | --- | --- |
| C-H | [c]1cc2c(o1)CCOC2 + [H] (hydrogen atom) | 5.196 |
| C-H | [c]1coc2c1COCC2 + [H] (hydrogen atom) | 5.186 |
| C-H | [CH]1Cc2occc2CO1 + [H] (hydrogen atom) | 4.203 |
| C-H | [CH]1COCc2ccoc21 + [H] (hydrogen atom) | 3.737 |
| C-H | [CH]1OCCc2occc21 + [H] (hydrogen atom) | 3.724 |

CP(C)CC(=O)Br:

| bond | radicals formed | bond dissociation enthalpy (eV) |
| --- | --- | --- |
| C-H | [CH2]P(C)CC(=O)Br + [H] (hydrogen atom) | 4.264 |
| C-H | CP(C)[CH]C(=O)Br + [H] (hydrogen atom) | 3.852 |
| C-P | [CH3] (methyl radical) + C[P]CC(=O)Br | 3.246 |
| C-P | C[P]C + [CH2]C(=O)Br | 3.051 |
| C-Br | CP(C)C[C]=O + [Br] (bromine atom) | 3.013 |

CC(=O)C(O)Cl:

| bond | radicals formed | bond dissociation enthalpy (eV) |
| --- | --- | --- |
| O-H | CC(=O)C([O])Cl + [H] (hydrogen atom) | 4.537 |
| C-H | [CH2]C(=O)C(O)Cl + [H] (hydrogen atom) | 4.172 |
| C-C | [CH3] (methyl radical) + O=[C]C(O)Cl | 3.900 |
| C-O | CC(=O)[CH]Cl + [OH] (hydroxyl radical) | 3.889 |
| C-H | CC(=O)[C](O)Cl + [H] (hydrogen atom) | 3.602 |
| C-C | C[C]=O (acetyl radical) + O[CH]Cl | 3.505 |
| C-Cl | CC(=O)[CH]O + [Cl] (chlorine atom) | 2.909 |